**Bond lengths and angles of FC(F)(F)Oc1cnc(Cl)nc1C(F)(F)F, calculated (gas phase, atoms numbered as in the SMILES, hydrogens last)**

| bond | length (Å) |
| --- | --- |
| F1-C2 | 1.330 |
| C2-F3 | 1.330 |
| C2-F4 | 1.311 |
| C2-O5 | 1.358 |
| O5-C6 | 1.372 |
| C6:C7 | 1.389 |
| C7:N8 | 1.333 |
| N8:C9 | 1.322 |
| C9-Cl10 | 1.716 |
| C9:N11 | 1.326 |
| N11:C12 | 1.324 |
| C12-C13 | 1.521 |
| C13-F14 | 1.335 |
| C13-F15 | 1.319 |
| C13-F16 | 1.335 |
| C12:C6 | 1.392 |
| C7-H17 | 1.079 |

| angle | value (degrees) |
| --- | --- |
| F1-C2-F3 | 107.6 |
| F1-C2-F4 | 109.1 |
| F1-C2-O5 | 111.9 |
| F3-C2-F4 | 109.0 |
| F3-C2-O5 | 111.9 |
| F4-C2-O5 | 107.2 |
| C2-O5-C6 | 119.7 |
| O5-C6-C7 | 126.4 |
| O5-C6-C12 | 116.7 |
| C7-C6-C12 | 116.9 |
| C6-C7-N8 | 121.3 |
| C7-N8-C9 | 116.4 |
| N8-C9-Cl10 | 116.6 |
| N8-C9-N11 | 127.3 |